## Computed reaction thermochemistry (isolated molecules, 298.15 K, ±1.7 to 4 kJ/mol)

reaction                                                                                 type                                                   ΔH (kJ/mol)  Gibbs energy of reaction (kJ/mol)
CCC(=O)c1nnon1 + ClCl ⇌ CC(Cl)C(=O)c1nnon1 + Cl                                          chlorination of a saturated carbon                     -109         -105
CCC(=O)c1nnon1 + C#N ⇌ CCC(O)(C#N)c1nnon1                                                addition of hydrogen cyanide to the carbonyl group     -39          10
CCC(=O)c1nnon1 + CO ⇌ CCC(O)(OC)c1nnon1                                                  addition of methanol to the carbonyl group             -41          16
CCC(=O)c1nnon1 + ClCl ⇌ O=C(CCCl)c1nnon1 + Cl                                            chlorination of a saturated carbon                     -111         -109
CCC(=O)c1nnon1 + CN ⇌ CCC(=NC)c1nnon1 + O                                                imine formation with methylamine                       -12          -7
CCC(=O)c1nnon1 + NO ⇌ CCC(=NO)c1nnon1 + O                                                oxime formation                                        -54          -46
CCC(=O)c1nnon1 + C ⇌ CCC=O + Cc1nnon1                                                    exchange of groups with methane                        7            -1
CCC(=O)c1nnon1 + [H][H] ⇌ CCC(O)c1nnon1                                                  hydrogenation of the C=O bond                          -74          -36
CSCC(O)(O)[Si](C)(C)C ⇌ CSC=C(O)[Si](C)(C)C + O                                          loss of water                                          36           -14
CSCC(O)(O)[Si](C)(C)C + C ⇌ CCSC + C[Si](C)(C)C(O)O                                      exchange of groups with methane                        46           33
CSCC(O)(O)[Si](C)(C)C + ClCl ⇌ C[Si](C)(C)C(O)(O)CSCCl + Cl                              chlorination of a saturated carbon                     -109         -103
CSCC(O)(O)[Si](C)(C)C + ClCl ⇌ CSCC(O)(O)[Si](C)(C)CCl + Cl                              chlorination of a saturated carbon                     -106         -103
CSCC(O)(O)[Si](C)(C)C + OO ⇌ CS(=O)CC(O)(O)[Si](C)(C)C + O                               oxidation of the sulfur atom with hydrogen peroxide    -221         -213
CSCC(O)(O)[Si](C)(C)C + C ⇌ CC(O)(O)[Si](C)(C)C + CSC                                    exchange of groups with methane                        23           14
C#CCOC(=O)C=C + [H][H] ⇌ C#CCOC(=O)CC                                                    hydrogenation of the C=C bond                          -128         -94
C#CCOC(=O)C=C + C ⇌ C#CCOC(C)=O + C=C                                                    exchange of groups with methane                        19           12
C#CCOC(=O)C=C + BrBr ⇌ C#CCOC(=O)C(Br)CBr                                                addition of bromine to the C=C bond                    -103         -56
C#CCOC(=O)C=C + [H][H] ⇌ C=CCOC(=O)C=C                                                   hydrogenation of the C#C bond to C=C                   -180         -143
C#CCOC(=O)C=C + O ⇌ C#CCOC(=O)CCO                                                        addition of water to the C=C bond                      -44          4
C#CCOC(=O)C=C + C ⇌ C#CCOC=O + C=CC                                                      exchange of groups with methane                        40           31
C#CCOC(=O)C=C + Br ⇌ C#CCOC(=O)C(C)Br                                                    addition of hydrogen bromide to the C=C bond           -63          -18
C#CCOC(=O)C=C + Cl ⇌ C#CCOC(=O)C(C)Cl                                                    addition of hydrogen chloride to the C=C bond          -52          -8
C#Cc1ccc(C)cc1 + ClCl ⇌ C#Cc1ccc(C)cc1Cl + Cl                                            chlorination of the aromatic ring                      -119         -117
C#Cc1ccc(C)cc1 + O[N+](=O)[O-] ⇌ C#Cc1ccc(C)cc1[N+](=O)[O-] + O                          nitration of the aromatic ring with nitric acid        -108         -102
C#Cc1ccc(C)cc1 + ClCl ⇌ C#Cc1ccc(CCl)cc1 + Cl                                            chlorination of a saturated carbon                     -112         -109
C#Cc1ccc(C)cc1 + [H][H] ⇌ C=Cc1ccc(C)cc1                                                 hydrogenation of the C#C bond to C=C                   -170         -134
C#Cc1ccc(C)cc1 + ClCl ⇌ C#Cc1ccc(C)c(Cl)c1 + Cl                                          chlorination of the aromatic ring                      -125         -120
C#Cc1ccc(C)cc1 + O[N+](=O)[O-] ⇌ C#Cc1ccc(C)c([N+](=O)[O-])c1 + O                        nitration of the aromatic ring with nitric acid        -116         -107
C#Cc1ccc(C)cc1 + C ⇌ C#C + Cc1ccc(C)cc1                                                  exchange of groups with methane                        35           34
CC(C)c1ncc(C=O)c(C=NO)c1S + ClCl ⇌ CC(C)c1nc(Cl)c(C=O)c(C=NO)c1S + Cl                    chlorination of the aromatic ring                      -117         -114
CC(C)c1ncc(C=O)c(C=NO)c1S + O[N+](=O)[O-] ⇌ CC(C)c1nc([N+](=O)[O-])c(C=O)c(C=NO)c1S + O  nitration of the aromatic ring with nitric acid        -100         -92
CC(C)c1ncc(C=O)c(C=NO)c1S + C ⇌ C=O + Cc1cnc(C(C)C)c(S)c1C=NO                            exchange of groups with methane                        42           37
CC(C)c1ncc(C=O)c(C=NO)c1S + ClCl ⇌ CC(CCl)c1ncc(C=O)c(C=NO)c1S + Cl                      chlorination of a saturated carbon                     -121         -117
CC(C)c1ncc(C=O)c(C=NO)c1S + ClCl ⇌ CC(C)(Cl)c1ncc(C=O)c(C=NO)c1S + Cl                    chlorination of a saturated carbon                     -114         -108
CC(C)c1ncc(C=O)c(C=NO)c1S + NO ⇌ CC(C)c1ncc(C=NO)c(C=NO)c1S + O                          oxime formation                                        -53          -46
CC(C)c1ncc(C=O)c(C=NO)c1S + [H][H] ⇌ CC(C)c1ncc(CO)c(C=NO)c1S                            hydrogenation of the C=O bond                          -74          -37
CC(C)c1ncc(C=O)c(C=NO)c1S + OO ⇌ CC(C)c1ncc(C(=O)O)c(C=NO)c1S + O                        oxidation of the C(=O)-H group with hydrogen peroxide  -359         -352
COC(=O)CN=CCS + C ⇌ CC=NCC(=O)OC + CS                                                    exchange of groups with methane                        14           4
COC(=O)CN=CCS + O ⇌ CO + O=C(O)CN=CCS                                                    hydrolysis of the C(=O)-O bond                         20           15
COC(=O)CN=CCS + C ⇌ CN=CCS + COC(C)=O                                                    exchange of groups with methane                        5            -8
COC(=O)CN=CCS + ClCl ⇌ COC(=O)C(Cl)N=CCS + Cl                                            chlorination of a saturated carbon                     -120         -117
COC(=O)CN=CCS + [H][H] ⇌ COC(=O)CNCCS                                                    hydrogenation of the C=N bond                          -92          -54
COC(=O)CN=CCS + ClCl ⇌ COC(=O)CN=CC(S)Cl + Cl                                            chlorination of a saturated carbon                     -107         -106
N#CCC(=O)CC(=O)N=[N+]=[N-] + C ⇌ C#N + CCC(=O)CC(=O)N=[N+]=[N-]                          exchange of groups with methane                        29           25
N#CCC(=O)CC(=O)N=[N+]=[N-] + C#C ⇌ N#CCC(=O)CC(=O)n1ccnn1                                addition of acetylene to the azide                     -252         -199
N#CCC(=O)CC(=O)N=[N+]=[N-] + [H][H] ⇌ N#CCC(O)CC(=O)N=[N+]=[N-]                          hydrogenation of the C=O bond                          -85          -47
N#CCC(=O)CC(=O)N=[N+]=[N-] + CN ⇌ CN=C(CC#N)CC(=O)N=[N+]=[N-] + O                        imine formation with methylamine                       -8           -4
N#CCC(=O)CC(=O)N=[N+]=[N-] + C ⇌ CC(=O)CC#N + CC(=O)N=[N+]=[N-]                          exchange of groups with methane                        0            -13
N#CCC(=O)CC(=O)N=[N+]=[N-] + ClCl ⇌ N#CC(Cl)C(=O)CC(=O)N=[N+]=[N-] + Cl                  chlorination of a saturated carbon                     -83          -80
N#CCC(=O)CC(=O)N=[N+]=[N-] + CO ⇌ COC(O)(CC#N)CC(=O)N=[N+]=[N-]                          addition of methanol to the carbonyl group             -60          -3
N#CCC(=O)CC(=O)N=[N+]=[N-] + C#N ⇌ N#CCC(O)(C#N)CC(=O)N=[N+]=[N-]                        addition of hydrogen cyanide to the carbonyl group     -51          -2
C=CCN=CC=CC1CO1 + C=CC=C ⇌ C=CCN=CC1CC=CCC1C1CO1                                         Diels-Alder reaction with 1,3-butadiene                -150         -84
C=CCN=CC=CC1CO1 + O ⇌ OCCCN=CC=CC1CO1                                                    addition of water to the C=C bond                      -38          11
C=CCN=CC=CC1CO1 + Cl ⇌ CC(Cl)CN=CC=CC1CO1                                                addition of hydrogen chloride to the C=C bond          -79          -33
C=CCN=CC=CC1CO1 + BrBr ⇌ BrCC(Br)CN=CC=CC1CO1                                            addition of bromine to the C=C bond                    -128         -78
C=CCN=CC=CC1CO1 + ClCl ⇌ C=CC(Cl)N=CC=CC1CO1 + Cl                                        chlorination of a saturated carbon                     -132         -128
C=CCN=CC=CC1CO1 + O ⇌ C=CCN=CC=CC(O)CO                                                   opening of the epoxide with water                      -89          -44
C=CCN=CC=CC1CO1 + [H][H] ⇌ C=CCN=CCCC1CO1                                                hydrogenation of the C=C bond                          -105         -68
C=CCN=CC=CC1CO1 + C ⇌ C=CCN=C + CC=CC1CO1                                                exchange of groups with methane                        48           39
N#CCOC(=O)c1cccc(CO)c1 + O ⇌ NC(=O)COC(=O)c1cccc(CO)c1                                   addition of water to the C≡N bond                      -92          -46
N#CCOC(=O)c1cccc(CO)c1 + ClCl ⇌ N#CCOC(=O)c1cc(CO)ccc1Cl + Cl                            chlorination of the aromatic ring                      -99          -96
N#CCOC(=O)c1cccc(CO)c1 + ClCl ⇌ N#CCOC(=O)c1cccc(C(O)Cl)c1 + Cl                          chlorination of a saturated carbon                     -137         -133
N#CCOC(=O)c1cccc(CO)c1 + ClCl ⇌ N#CC(Cl)OC(=O)c1cccc(CO)c1 + Cl                          chlorination of a saturated carbon                     -100         -97
N#CCOC(=O)c1cccc(CO)c1 + O[N+](=O)[O-] ⇌ N#CCOC(=O)c1cccc(CO)c1[N+](=O)[O-] + O          nitration of the aromatic ring with nitric acid        -96          -86
N#CCOC(=O)c1cccc(CO)c1 + C ⇌ CC#N + COC(=O)c1cccc(CO)c1                                  exchange of groups with methane                        -11          -17
N#CCOC(=O)c1cccc(CO)c1 + O ⇌ N#CCO + O=C(O)c1cccc(CO)c1                                  hydrolysis of the C(=O)-O bond                         10           3
N#CCOC(=O)c1cccc(CO)c1 + O[N+](=O)[O-] ⇌ N#CCOC(=O)c1cc(CO)ccc1[N+](=O)[O-] + O          nitration of the aromatic ring with nitric acid        -98          -91
O=C(O)CS(=O)(=O)NCCO ⇌ O=CCNS(=O)(=O)CC(=O)O + [H][H]                                    loss of hydrogen from the alcohol                      78           40
O=C(O)CS(=O)(=O)NCCO + C ⇌ CCS(=O)(=O)NCCO + O=CO                                        exchange of groups with methane                        23           13
O=C(O)CS(=O)(=O)NCCO + CN ⇌ CNC(=O)CS(=O)(=O)NCCO + O                                    condensation of the acid with methylamine              -50          -44
O=C(O)CS(=O)(=O)NCCO + ClCl ⇌ O=C(O)C(Cl)S(=O)(=O)NCCO + Cl                              chlorination of a saturated carbon                     -90          -90
O=C(O)CS(=O)(=O)NCCO + ClCl ⇌ O=C(O)CS(=O)(=O)NC(Cl)CO + Cl                              chlorination of a saturated carbon                     -122         -117
O=C(O)CS(=O)(=O)NCCO ⇌ CS(=O)(=O)NCCO + O=C=O                                            loss of carbon dioxide                                 -42          -87
O=C(O)CS(=O)(=O)NCCO + C ⇌ CC(=O)O + CS(=O)(=O)NCCO                                      exchange of groups with methane                        -4           -16
O=C(O)CS(=O)(=O)NCCO + CO ⇌ COC(=O)CS(=O)(=O)NCCO + O                                    esterification with methanol                           -25          -20
OOCCF + C ⇌ CCOO + CF                                                                    exchange of groups with methane                        18           13
OOCCF + [H][H] ⇌ OCCF + O                                                                reduction of the hydroperoxide with hydrogen           -323         -331
OOCCF ⇌ O=CCF + O                                                                        loss of water from the hydroperoxide                   -234         -280
OOCCF + ClCl ⇌ OOCC(F)Cl + Cl                                                            chlorination of a saturated carbon                     -128         -126
OOCCF + CSC ⇌ OCCF + CS(C)=O                                                             oxidation of dimethyl sulfide by the hydroperoxide     -195         -192
OOCCF + C ⇌ CCF + COO                                                                    exchange of groups with methane                        15           7
OOCCF + ClCl ⇌ OOC(Cl)CF + Cl                                                            chlorination of a saturated carbon                     -133         -130
c1ccc(CSCC2CO2)cc1 + ClCl ⇌ Clc1ccccc1CSCC1CO1 + Cl                                      chlorination of the aromatic ring                      -116         -113
c1ccc(CSCC2CO2)cc1 + C ⇌ CC1CO1 + CSCc1ccccc1                                            exchange of groups with methane                        18           6
c1ccc(CSCC2CO2)cc1 + OO ⇌ O=S(Cc1ccccc1)CC1CO1 + O                                       oxidation of the sulfur atom with hydrogen peroxide    -211         -206
c1ccc(CSCC2CO2)cc1 + O ⇌ OCC(O)CSCc1ccccc1                                               opening of the epoxide with water                      -98          -52
c1ccc(CSCC2CO2)cc1 + O[N+](=O)[O-] ⇌ O=[N+]([O-])c1ccccc1CSCC1CO1 + O                    nitration of the aromatic ring with nitric acid        -115         -105
c1ccc(CSCC2CO2)cc1 + ClCl ⇌ Clc1cccc(CSCC2CO2)c1 + Cl                                    chlorination of the aromatic ring                      -124         -121
c1ccc(CSCC2CO2)cc1 + ClCl ⇌ ClC1OC1CSCc1ccccc1 + Cl                                      chlorination of a saturated carbon                     -127         -123
c1ccc(CSCC2CO2)cc1 + C ⇌ CSCC1CO1 + Cc1ccccc1                                            exchange of groups with methane                        21           6